# Electron affinities of radicals, computed (isolated molecules, 298.15 K, ±0.5 kcal/mol)

| radical | anion | electron affinity (kcal/mol) |
| --- | --- | --- |
| CC(C)(C)c1ccc([O])cc1 | CC(C)(C)c1ccc([O-])cc1 | 50.8 |